# Tautomeric equilibria, computed (isolated molecules, 298.15 K, machine-learned potential, ±0.016 eV)

| tautomer A | tautomer B | ΔH (A to B) (eV) | ΔG (A to B) (eV) |
| --- | --- | --- | --- |
| OC=CNCC(F)(F)F | O=CCNCC(F)(F)F | -0.237 | -0.251 |
| OC=CNCC1CC1 | O=CCNCC1CC1 | -0.381 | -0.364 |
| OC=CNCCl | O=CCNCCl | -0.288 | -0.263 |
| OC=CNCF | O=CCNCF | -0.242 | -0.250 |
| O=CCNC=[N+]([O-])O | O=CCNC[N+](=O)[O-] | -0.543 | -0.513 |
| O=[N+]([O-])CNC=CO | O=CCNC[N+](=O)[O-] | -0.234 | -0.237 |
| [O-][N+](O)=CNC=CO | O=CCNC[N+](=O)[O-] | -0.745 | -0.689 |
| [O-][N+](O)=CNCC1CC1 | O=[N+]([O-])CNCC1CC1 | -0.522 | -0.503 |
| [O-][N+](O)=CNCF | O=[N+]([O-])CNCF | -0.442 | -0.423 |
| O=[N+]([O-])CNC=[N+]([O-])O | O=[N+]([O-])CNC[N+](=O)[O-] | -0.414 | -0.409 |
| [O-][N+](O)=CNC=[N+]([O-])O | O=[N+]([O-])CNC[N+](=O)[O-] | -0.872 | -0.850 |
| C#CCCNOC(=C)O | C#CCCNOC(C)=O | -1.040 | -1.081 |
| C=C(C)CNOC(=C)O | C=C(C)CNOC(C)=O | -1.127 | -1.152 |
| C=CCCNOC(=C)O | C=CCCNOC(C)=O | -1.074 | -1.111 |
| C=CCNOC(=C)O | C=CCNOC(C)=O | -1.108 | -1.124 |